Bonds broken and formed, computed (isolated molecules, 298.15 K, bond dissociation enthalpies in kcal/mol, ±0.6 kcal/mol):

CN(C)c1cnc(C(C)(C)C)nc1 + CCl → C + CN(C)c1cnc(C(C)(C)C)nc1Cl
Broken: H-C in CN(C)c1cnc(C(C)(C)C)nc1 103.1, C-Cl in CCl 83.6
Formed: H-C in C 104.7, C-Cl in CN(C)c1cnc(C(C)(C)C)nc1Cl 88.3
ΔH = 186.7 - 193.0 = -6.3 kcal/mol